**Bond dissociation enthalpy by substituent (calculated, isolated molecules, 298.15 K, from a machine-learned potential, ±0.03 eV)**

{"substituent": "amino", "molecule": "CC(=O)OCOc1cccc(N)c1", "product": "CC(=O)OCOc1cc[c]c(N)c1 + [H]", "bond_dissociation_enthalpy_ev": 4.951}
{"substituent": "aminomethyl", "molecule": "CC(=O)OCOc1cccc(CN)c1", "product": "CC(=O)OCOc1cc[c]c(CN)c1 + [H]", "bond_dissociation_enthalpy_ev": 4.922}
{"substituent": "methylthio", "molecule": "CSc1cccc(OCOC(C)=O)c1", "product": "CSc1[c]ccc(OCOC(C)=O)c1 + [H]", "bond_dissociation_enthalpy_ev": 4.911}
{"substituent": "methoxycarbonyl", "molecule": "COC(=O)c1cccc(OCOC(C)=O)c1", "product": "COC(=O)c1[c]ccc(OCOC(C)=O)c1 + [H]", "bond_dissociation_enthalpy_ev": 4.971}
{"substituent": "bromo", "molecule": "CC(=O)OCOc1cccc(Br)c1", "product": "CC(=O)OCOc1cc[c]c(Br)c1 + [H]", "bond_dissociation_enthalpy_ev": 4.988}
{"substituent": "carbamoyl", "molecule": "CC(=O)OCOc1cccc(C(N)=O)c1", "product": "CC(=O)OCOc1cc[c]c(C(N)=O)c1 + [H]", "bond_dissociation_enthalpy_ev": 4.849}
{"substituent": "ethynyl", "molecule": "C#Cc1cccc(OCOC(C)=O)c1", "product": "C#Cc1[c]ccc(OCOC(C)=O)c1 + [H]", "bond_dissociation_enthalpy_ev": 4.982}
{"substituent": "methoxy", "molecule": "COc1cccc(OCOC(C)=O)c1", "product": "COc1[c]ccc(OCOC(C)=O)c1 + [H]", "bond_dissociation_enthalpy_ev": 4.969}
{"substituent": "H", "molecule": "CC(=O)OCOc1ccccc1", "product": "CC(=O)OCOc1cc[c]cc1 + [H]", "bond_dissociation_enthalpy_ev": 4.929}
{"substituent": "methylsulfonyl", "molecule": "CC(=O)OCOc1cccc(S(C)(=O)=O)c1", "product": "CC(=O)OCOc1cc[c]c(S(C)(=O)=O)c1 + [H]", "bond_dissociation_enthalpy_ev": 5.002}
{"substituent": "mercapto", "molecule": "CC(=O)OCOc1cccc(S)c1", "product": "CC(=O)OCOc1cc[c]c(S)c1 + [H]", "bond_dissociation_enthalpy_ev": 4.937}
{"substituent": "hydroxymethyl", "molecule": "CC(=O)OCOc1cccc(CO)c1", "product": "CC(=O)OCOc1cc[c]c(CO)c1 + [H]", "bond_dissociation_enthalpy_ev": 4.956}
{"substituent": "isopropyl", "molecule": "CC(=O)OCOc1cccc(C(C)C)c1", "product": "CC(=O)OCOc1cc[c]c(C(C)C)c1 + [H]", "bond_dissociation_enthalpy_ev": 4.922}
{"substituent": "carboxy", "molecule": "CC(=O)OCOc1cccc(C(=O)O)c1", "product": "CC(=O)OCOc1cc[c]c(C(=O)O)c1 + [H]", "bond_dissociation_enthalpy_ev": 4.978}
{"substituent": "acetyl", "molecule": "CC(=O)OCOc1cccc(C(C)=O)c1", "product": "CC(=O)OCOc1cc[c]c(C(C)=O)c1 + [H]", "bond_dissociation_enthalpy_ev": 4.894}
{"substituent": "acetoxy", "molecule": "CC(=O)OCOc1cccc(OC(C)=O)c1", "product": "CC(=O)OCOc1cc[c]c(OC(C)=O)c1 + [H]", "bond_dissociation_enthalpy_ev": 4.973}
{"substituent": "formyl", "molecule": "CC(=O)OCOc1cccc(C=O)c1", "product": "CC(=O)OCOc1cc[c]c(C=O)c1 + [H]", "bond_dissociation_enthalpy_ev": 4.961}
{"substituent": "ethyl", "molecule": "CCc1cccc(OCOC(C)=O)c1", "product": "CCc1[c]ccc(OCOC(C)=O)c1 + [H]", "bond_dissociation_enthalpy_ev": 4.923}
{"substituent": "acetamido", "molecule": "CC(=O)Nc1cccc(OCOC(C)=O)c1", "product": "CC(=O)Nc1[c]ccc(OCOC(C)=O)c1 + [H]", "bond_dissociation_enthalpy_ev": 4.943}
{"substituent": "nitro", "molecule": "CC(=O)OCOc1cccc([N+](=O)[O-])c1", "product": "CC(=O)OCOc1cc[c]c([N+](=O)[O-])c1 + [H]", "bond_dissociation_enthalpy_ev": 5.049}
{"substituent": "methyl", "molecule": "CC(=O)OCOc1cccc(C)c1", "product": "CC(=O)OCOc1cc[c]c(C)c1 + [H]", "bond_dissociation_enthalpy_ev": 4.924}
{"substituent": "tert-butyl", "molecule": "CC(=O)OCOc1cccc(C(C)(C)C)c1", "product": "CC(=O)OCOc1cc[c]c(C(C)(C)C)c1 + [H]", "bond_dissociation_enthalpy_ev": 4.870}
{"substituent": "trifluoromethyl", "molecule": "CC(=O)OCOc1cccc(C(F)(F)F)c1", "product": "CC(=O)OCOc1cc[c]c(C(F)(F)F)c1 + [H]", "bond_dissociation_enthalpy_ev": 4.993}
{"substituent": "phenyl", "molecule": "CC(=O)OCOc1cccc(-c2ccccc2)c1", "product": "CC(=O)OCOc1cc[c]c(-c2ccccc2)c1 + [H]", "bond_dissociation_enthalpy_ev": 4.920}
{"substituent": "cyano", "molecule": "CC(=O)OCOc1cccc(C#N)c1", "product": "CC(=O)OCOc1cc[c]c(C#N)c1 + [H]", "bond_dissociation_enthalpy_ev": 5.007}
{"substituent": "fluoro", "molecule": "CC(=O)OCOc1cccc(F)c1", "product": "CC(=O)OCOc1cc[c]c(F)c1 + [H]", "bond_dissociation_enthalpy_ev": 5.038}
{"substituent": "dimethylamino", "molecule": "CC(=O)OCOc1cccc(N(C)C)c1", "product": "CC(=O)OCOc1cc[c]c(N(C)C)c1 + [H]", "bond_dissociation_enthalpy_ev": 4.862}
{"substituent": "cyclopropyl", "molecule": "CC(=O)OCOc1cccc(C2CC2)c1", "product": "CC(=O)OCOc1cc[c]c(C2CC2)c1 + [H]", "bond_dissociation_enthalpy_ev": 4.931}
{"substituent": "hydroxy", "molecule": "CC(=O)OCOc1cccc(O)c1", "product": "CC(=O)OCOc1cc[c]c(O)c1 + [H]", "bond_dissociation_enthalpy_ev": 4.956}
{"substituent": "chloro", "molecule": "CC(=O)OCOc1cccc(Cl)c1", "product": "CC(=O)OCOc1cc[c]c(Cl)c1 + [H]", "bond_dissociation_enthalpy_ev": 5.006}
{"substituent": "vinyl", "molecule": "C=Cc1cccc(OCOC(C)=O)c1", "product": "C=Cc1[c]ccc(OCOC(C)=O)c1 + [H]", "bond_dissociation_enthalpy_ev": 4.915}

{"substituent": "dimethylamino", "molecule": "CN(C)CNC(=O)c1cccc(S)c1", "product": "CN(C)CN[C]=O + Sc1c[c]ccc1", "bond_dissociation_enthalpy_ev": 4.358}
{"substituent": "methyl", "molecule": "CCNC(=O)c1cccc(S)c1", "product": "CCN[C]=O + Sc1c[c]ccc1", "bond_dissociation_enthalpy_ev": 4.383}
{"substituent": "amino", "molecule": "NCNC(=O)c1cccc(S)c1", "product": "NCN[C]=O + Sc1c[c]ccc1", "bond_dissociation_enthalpy_ev": 4.388}
{"substituent": "H", "molecule": "CNC(=O)c1cccc(S)c1", "product": "CN[C]=O + Sc1c[c]ccc1", "bond_dissociation_enthalpy_ev": 4.383}
{"substituent": "vinyl", "molecule": "C=CCNC(=O)c1cccc(S)c1", "product": "C=CCN[C]=O + Sc1c[c]ccc1", "bond_dissociation_enthalpy_ev": 4.385}
{"substituent": "bromo", "molecule": "O=C(NCBr)c1cccc(S)c1", "product": "O=[C]NCBr + Sc1c[c]ccc1", "bond_dissociation_enthalpy_ev": 4.438}
{"substituent": "ethyl", "molecule": "CCCNC(=O)c1cccc(S)c1", "product": "CCCN[C]=O + Sc1c[c]ccc1", "bond_dissociation_enthalpy_ev": 4.381}
{"substituent": "nitro", "molecule": "O=C(NC[N+](=O)[O-])c1cccc(S)c1", "product": "O=[C]NC[N+](=O)[O-] + Sc1c[c]ccc1", "bond_dissociation_enthalpy_ev": 4.498}
{"substituent": "mercapto", "molecule": "O=C(NCS)c1cccc(S)c1", "product": "O=[C]NCS + Sc1c[c]ccc1", "bond_dissociation_enthalpy_ev": 4.442}
{"substituent": "acetyl", "molecule": "CC(=O)CNC(=O)c1cccc(S)c1", "product": "CC(=O)CN[C]=O + Sc1c[c]ccc1", "bond_dissociation_enthalpy_ev": 4.427}
{"substituent": "trifluoromethyl", "molecule": "O=C(NCC(F)(F)F)c1cccc(S)c1", "product": "O=[C]NCC(F)(F)F + Sc1c[c]ccc1", "bond_dissociation_enthalpy_ev": 4.434}
{"substituent": "hydroxy", "molecule": "O=C(NCO)c1cccc(S)c1", "product": "O=[C]NCO + Sc1c[c]ccc1", "bond_dissociation_enthalpy_ev": 4.452}
{"substituent": "methylthio", "molecule": "CSCNC(=O)c1cccc(S)c1", "product": "CSCN[C]=O + Sc1c[c]ccc1", "bond_dissociation_enthalpy_ev": 4.390}
{"substituent": "acetoxy", "molecule": "CC(=O)OCNC(=O)c1cccc(S)c1", "product": "CC(=O)OCN[C]=O + Sc1c[c]ccc1", "bond_dissociation_enthalpy_ev": 4.421}
{"substituent": "acetamido", "molecule": "CC(=O)NCNC(=O)c1cccc(S)c1", "product": "CC(=O)NCN[C]=O + Sc1c[c]ccc1", "bond_dissociation_enthalpy_ev": 4.443}
{"substituent": "methoxycarbonyl", "molecule": "COC(=O)CNC(=O)c1cccc(S)c1", "product": "COC(=O)CN[C]=O + Sc1c[c]ccc1", "bond_dissociation_enthalpy_ev": 4.428}
{"substituent": "phenyl", "molecule": "O=C(NCc1ccccc1)c1cccc(S)c1", "product": "O=[C]NCc1ccccc1 + Sc1c[c]ccc1", "bond_dissociation_enthalpy_ev": 4.397}
{"substituent": "formyl", "molecule": "O=CCNC(=O)c1cccc(S)c1", "product": "O=[C]NCC=O + Sc1c[c]ccc1", "bond_dissociation_enthalpy_ev": 4.431}
{"substituent": "tert-butyl", "molecule": "CC(C)(C)CNC(=O)c1cccc(S)c1", "product": "CC(C)(C)CN[C]=O + Sc1c[c]ccc1", "bond_dissociation_enthalpy_ev": 4.386}
{"substituent": "carboxy", "molecule": "O=C(O)CNC(=O)c1cccc(S)c1", "product": "O=[C]NCC(=O)O + Sc1c[c]ccc1", "bond_dissociation_enthalpy_ev": 4.433}
{"substituent": "chloro", "molecule": "O=C(NCCl)c1cccc(S)c1", "product": "O=[C]NCCl + Sc1c[c]ccc1", "bond_dissociation_enthalpy_ev": 4.427}
{"substituent": "hydroxymethyl", "molecule": "O=C(NCCO)c1cccc(S)c1", "product": "O=[C]NCCO + Sc1c[c]ccc1", "bond_dissociation_enthalpy_ev": 4.414}
{"substituent": "methylsulfonyl", "molecule": "CS(=O)(=O)CNC(=O)c1cccc(S)c1", "product": "CS(=O)(=O)CN[C]=O + Sc1c[c]ccc1", "bond_dissociation_enthalpy_ev": 4.473}
{"substituent": "aminomethyl", "molecule": "NCCNC(=O)c1cccc(S)c1", "product": "NCCN[C]=O + Sc1c[c]ccc1", "bond_dissociation_enthalpy_ev": 4.383}
{"substituent": "cyano", "molecule": "N#CCNC(=O)c1cccc(S)c1", "product": "N#CCN[C]=O + Sc1c[c]ccc1", "bond_dissociation_enthalpy_ev": 4.439}
{"substituent": "carbamoyl", "molecule": "NC(=O)CNC(=O)c1cccc(S)c1", "product": "NC(=O)CN[C]=O + Sc1c[c]ccc1", "bond_dissociation_enthalpy_ev": 4.437}
{"substituent": "ethynyl", "molecule": "C#CCNC(=O)c1cccc(S)c1", "product": "C#CCN[C]=O + Sc1c[c]ccc1", "bond_dissociation_enthalpy_ev": 4.404}
{"substituent": "methoxy", "molecule": "COCNC(=O)c1cccc(S)c1", "product": "COCN[C]=O + Sc1c[c]ccc1", "bond_dissociation_enthalpy_ev": 4.375}
{"substituent": "benzyl", "molecule": "O=C(NCCc1ccccc1)c1cccc(S)c1", "product": "O=[C]NCCc1ccccc1 + Sc1c[c]ccc1", "bond_dissociation_enthalpy_ev": 4.417}
{"substituent": "cyclopropyl", "molecule": "O=C(NCC1CC1)c1cccc(S)c1", "product": "O=[C]NCC1CC1 + Sc1c[c]ccc1", "bond_dissociation_enthalpy_ev": 4.377}
{"substituent": "fluoro", "molecule": "O=C(NCF)c1cccc(S)c1", "product": "O=[C]NCF + Sc1c[c]ccc1", "bond_dissociation_enthalpy_ev": 4.309}
{"substituent": "isopropyl", "molecule": "CC(C)CNC(=O)c1cccc(S)c1", "product": "CC(C)CN[C]=O + Sc1c[c]ccc1", "bond_dissociation_enthalpy_ev": 4.387}

{"substituent": "aminomethyl", "molecule": "NCCNS(=O)(=O)c1cccc(C2CC2)c1", "product": "NCCNS(=O)(=O)c1c[c]cc(C2CC2)c1 + [H]", "bond_dissociation_enthalpy_ev": 4.895}
{"substituent": "cyano", "molecule": "N#CCNS(=O)(=O)c1cccc(C2CC2)c1", "product": "N#CCNS(=O)(=O)c1c[c]cc(C2CC2)c1 + [H]", "bond_dissociation_enthalpy_ev": 4.904}
{"substituent": "carboxy", "molecule": "O=C(O)CNS(=O)(=O)c1cccc(C2CC2)c1", "product": "O=C(O)CNS(=O)(=O)c1c[c]cc(C2CC2)c1 + [H]", "bond_dissociation_enthalpy_ev": 4.899}
{"substituent": "trifluoromethyl", "molecule": "O=S(=O)(NCC(F)(F)F)c1cccc(C2CC2)c1", "product": "O=S(=O)(NCC(F)(F)F)c1c[c]cc(C2CC2)c1 + [H]", "bond_dissociation_enthalpy_ev": 4.903}
{"substituent": "vinyl", "molecule": "C=CCNS(=O)(=O)c1cccc(C2CC2)c1", "product": "C=CCNS(=O)(=O)c1c[c]cc(C2CC2)c1 + [H]", "bond_dissociation_enthalpy_ev": 4.897}
{"substituent": "methylsulfonyl", "molecule": "CS(=O)(=O)CNS(=O)(=O)c1cccc(C2CC2)c1", "product": "CS(=O)(=O)CNS(=O)(=O)c1c[c]cc(C2CC2)c1 + [H]", "bond_dissociation_enthalpy_ev": 4.907}
{"substituent": "tert-butyl", "molecule": "CC(C)(C)CNS(=O)(=O)c1cccc(C2CC2)c1", "product": "CC(C)(C)CNS(=O)(=O)c1c[c]cc(C2CC2)c1 + [H]", "bond_dissociation_enthalpy_ev": 4.897}
{"substituent": "bromo", "molecule": "O=S(=O)(NCBr)c1cccc(C2CC2)c1", "product": "O=S(=O)(NCBr)c1c[c]cc(C2CC2)c1 + [H]", "bond_dissociation_enthalpy_ev": 4.905}
{"substituent": "acetoxy", "molecule": "CC(=O)OCNS(=O)(=O)c1cccc(C2CC2)c1", "product": "CC(=O)OCNS(=O)(=O)c1c[c]cc(C2CC2)c1 + [H]", "bond_dissociation_enthalpy_ev": 4.899}
{"substituent": "chloro", "molecule": "O=S(=O)(NCCl)c1cccc(C2CC2)c1", "product": "O=S(=O)(NCCl)c1c[c]cc(C2CC2)c1 + [H]", "bond_dissociation_enthalpy_ev": 4.906}
{"substituent": "methyl", "molecule": "CCNS(=O)(=O)c1cccc(C2CC2)c1", "product": "CCNS(=O)(=O)c1c[c]cc(C2CC2)c1 + [H]", "bond_dissociation_enthalpy_ev": 4.898}
{"substituent": "ethynyl", "molecule": "C#CCNS(=O)(=O)c1cccc(C2CC2)c1", "product": "C#CCNS(=O)(=O)c1c[c]cc(C2CC2)c1 + [H]", "bond_dissociation_enthalpy_ev": 4.897}
{"substituent": "fluoro", "molecule": "O=S(=O)(NCF)c1cccc(C2CC2)c1", "product": "O=S(=O)(NCF)c1c[c]cc(C2CC2)c1 + [H]", "bond_dissociation_enthalpy_ev": 4.901}
{"substituent": "cyclopropyl", "molecule": "O=S(=O)(NCC1CC1)c1cccc(C2CC2)c1", "product": "O=S(=O)(NCC1CC1)c1c[c]cc(C2CC2)c1 + [H]", "bond_dissociation_enthalpy_ev": 4.855}
{"substituent": "formyl", "molecule": "O=CCNS(=O)(=O)c1cccc(C2CC2)c1", "product": "O=CCNS(=O)(=O)c1c[c]cc(C2CC2)c1 + [H]", "bond_dissociation_enthalpy_ev": 4.896}
{"substituent": "acetamido", "molecule": "CC(=O)NCNS(=O)(=O)c1cccc(C2CC2)c1", "product": "CC(=O)NCNS(=O)(=O)c1c[c]cc(C2CC2)c1 + [H]", "bond_dissociation_enthalpy_ev": 4.892}
{"substituent": "amino", "molecule": "NCNS(=O)(=O)c1cccc(C2CC2)c1", "product": "NCNS(=O)(=O)c1c[c]cc(C2CC2)c1 + [H]", "bond_dissociation_enthalpy_ev": 4.898}
{"substituent": "ethyl", "molecule": "CCCNS(=O)(=O)c1cccc(C2CC2)c1", "product": "CCCNS(=O)(=O)c1c[c]cc(C2CC2)c1 + [H]", "bond_dissociation_enthalpy_ev": 4.897}
{"substituent": "methoxycarbonyl", "molecule": "COC(=O)CNS(=O)(=O)c1cccc(C2CC2)c1", "product": "COC(=O)CNS(=O)(=O)c1c[c]cc(C2CC2)c1 + [H]", "bond_dissociation_enthalpy_ev": 4.901}
{"substituent": "acetyl", "molecule": "CC(=O)CNS(=O)(=O)c1cccc(C2CC2)c1", "product": "CC(=O)CNS(=O)(=O)c1c[c]cc(C2CC2)c1 + [H]", "bond_dissociation_enthalpy_ev": 4.893}
{"substituent": "hydroxymethyl", "molecule": "O=S(=O)(NCCO)c1cccc(C2CC2)c1", "product": "O=S(=O)(NCCO)c1c[c]cc(C2CC2)c1 + [H]", "bond_dissociation_enthalpy_ev": 4.902}
{"substituent": "nitro", "molecule": "O=[N+]([O-])CNS(=O)(=O)c1cccc(C2CC2)c1", "product": "O=[N+]([O-])CNS(=O)(=O)c1c[c]cc(C2CC2)c1 + [H]", "bond_dissociation_enthalpy_ev": 4.907}
{"substituent": "H", "molecule": "CNS(=O)(=O)c1cccc(C2CC2)c1", "product": "CNS(=O)(=O)c1c[c]cc(C2CC2)c1 + [H]", "bond_dissociation_enthalpy_ev": 4.899}
{"substituent": "hydroxy", "molecule": "O=S(=O)(NCO)c1cccc(C2CC2)c1", "product": "O=S(=O)(NCO)c1c[c]cc(C2CC2)c1 + [H]", "bond_dissociation_enthalpy_ev": 4.903}
{"substituent": "methylthio", "molecule": "CSCNS(=O)(=O)c1cccc(C2CC2)c1", "product": "CSCNS(=O)(=O)c1c[c]cc(C2CC2)c1 + [H]", "bond_dissociation_enthalpy_ev": 4.892}
{"substituent": "mercapto", "molecule": "O=S(=O)(NCS)c1cccc(C2CC2)c1", "product": "O=S(=O)(NCS)c1c[c]cc(C2CC2)c1 + [H]", "bond_dissociation_enthalpy_ev": 4.894}
{"substituent": "dimethylamino", "molecule": "CN(C)CNS(=O)(=O)c1cccc(C2CC2)c1", "product": "CN(C)CNS(=O)(=O)c1c[c]cc(C2CC2)c1 + [H]", "bond_dissociation_enthalpy_ev": 4.896}
{"substituent": "methoxy", "molecule": "COCNS(=O)(=O)c1cccc(C2CC2)c1", "product": "COCNS(=O)(=O)c1c[c]cc(C2CC2)c1 + [H]", "bond_dissociation_enthalpy_ev": 4.900}
{"substituent": "carbamoyl", "molecule": "NC(=O)CNS(=O)(=O)c1cccc(C2CC2)c1", "product": "NC(=O)CNS(=O)(=O)c1c[c]cc(C2CC2)c1 + [H]", "bond_dissociation_enthalpy_ev": 4.909}
{"substituent": "isopropyl", "molecule": "CC(C)CNS(=O)(=O)c1cccc(C2CC2)c1", "product": "CC(C)CNS(=O)(=O)c1c[c]cc(C2CC2)c1 + [H]", "bond_dissociation_enthalpy_ev": 4.894}